## Proton affinities (computed, isolated molecules, 298.15 K, ±0.02 eV)

### COC(=O)CNS(=O)(=O)c1cccc(O)c1

{"ion_formed": "COC(=[OH+])CNS(=O)(=O)c1cccc(O)c1", "atom": "O", "proton_affinity_ev": 9.037}

### CSc1ncc(C=O)cn1

{"ion_formed": "CSc1ncc(C=O)c[nH+]1", "atom": "N", "proton_affinity_ev": 9.226}
{"ion_formed": "CSc1ncc(C=[OH+])cn1", "atom": "O", "proton_affinity_ev": 8.678}
{"ion_formed": "C[SH+]c1ncc(C=O)cn1", "atom": "S", "proton_affinity_ev": 8.222}

### COC(=O)C=NC(=O)CN

{"ion_formed": "COC(=O)C=NC(=O)C[NH3+]", "atom": "N", "proton_affinity_ev": 9.675}
{"ion_formed": "COC(=O)C=[NH+]C(=O)CN", "atom": "N", "proton_affinity_ev": 9.254}
{"ion_formed": "COC(=O)C=NC(=[OH+])CN", "atom": "O", "proton_affinity_ev": 9.022}
{"ion_formed": "COC(=[OH+])C=NC(=O)CN", "atom": "O", "proton_affinity_ev": 8.549}

### O=C(O)CC=NCCl

{"ion_formed": "O=C(O)CC=[NH+]CCl", "atom": "N", "proton_affinity_ev": 9.469}

### c1ncc2cnc3cnnnc3c2n1

{"ion_formed": "c1ncc2cnc3cn[nH+]nc3c2n1", "atom": "N", "proton_affinity_ev": 9.331}
{"ion_formed": "c1ncc2cnc3cnn[nH+]c3c2n1", "atom": "N", "proton_affinity_ev": 9.224}
{"ion_formed": "c1ncc2cnc3c[nH+]nnc3c2n1", "atom": "N", "proton_affinity_ev": 9.174}
{"ion_formed": "c1ncc2cnc3cnnnc3c2[nH+]1", "atom": "N", "proton_affinity_ev": 9.098}
{"ion_formed": "c1nc2c(cnc3cnnnc32)c[nH+]1", "atom": "N", "proton_affinity_ev": 8.831}
{"ion_formed": "c1ncc2c[nH+]c3cnnnc3c2n1", "atom": "N", "proton_affinity_ev": 8.748}

### CS(=O)(=O)c1cccc(NC(=O)CCl)c1

{"ion_formed": "CS(=O)(=O)c1cccc(NC(=[OH+])CCl)c1", "atom": "O", "proton_affinity_ev": 8.709}
{"ion_formed": "CS(=O)(=[OH+])c1cccc(NC(=O)CCl)c1", "atom": "O", "proton_affinity_ev": 8.696}

### CC(=O)OCOC(=O)C(O)S

{"ion_formed": "CC(=O)OCOC(=[OH+])C(O)S", "atom": "O", "proton_affinity_ev": 8.710}
{"ion_formed": "CC(=[OH+])OCOC(=O)C(O)S", "atom": "O", "proton_affinity_ev": 8.637}
{"ion_formed": "CC(=O)OCOC(=O)C([OH2+])S", "atom": "O", "proton_affinity_ev": 8.372}
{"ion_formed": "CC(=O)OCOC(=O)C(O)[SH2+]", "atom": "S", "proton_affinity_ev": 8.274}
{"ion_formed": "CC(=O)OC[OH+]C(=O)C(O)S", "atom": "O", "proton_affinity_ev": 7.963}
{"ion_formed": "CC(=O)[OH+]COC(=O)C(O)S", "atom": "O", "proton_affinity_ev": 7.739}